# Reaction enthalpies from bond strengths, calculated (isolated molecules, 298.15 K, bond dissociation enthalpies in kcal/mol, from a machine-learned potential, ±0.6 kcal/mol)

CC(C)(C)c1cc(C(F)(F)F)n[nH]1 + hydrogen sulfide, S → CC(C)(C)S + FC(F)(F)c1cc[nH]n1
Broken: C-C in CC(C)(C)c1cc(C(F)(F)F)n[nH]1 108.9, S-H in hydrogen sulfide, S 90.9
Formed: C-S in CC(C)(C)S 73.0, C-H in FC(F)(F)c1cc[nH]n1 120.4
ΔH = 199.8 - 193.4 = 6.4 kcal/mol